Geometry and vibrations, calculated (isolated molecules, Å, at the energy minimum)

C1C[C@]23CCNC[C@@H]2CC[C@@H]3OCN1, C11H20N2O:

34
C1C[C@]23CCNC[C@@H]2CC[C@@H]3OCN1
H 0.62 1.85 -2.60
H 3.34 -0.30 1.32
C -2.34 -0.46 0.20
H -3.17 -0.62 0.88
H -0.73 0.11 -1.71
H 1.55 1.42 0.98
C 0.64 1.74 -1.52
H 1.68 1.88 -1.23
C 0.21 0.31 -1.20
C -1.57 -1.77 -0.11
H -1.49 -1.95 -1.18
C -1.48 2.50 -0.50
H 1.17 -2.30 -1.00
N 2.23 -1.96 0.76
C 1.00 -2.37 0.08
H -2.03 3.43 -0.37
O -1.61 1.86 0.76
H 1.08 0.21 2.16
C -1.29 0.48 0.84
H 2.15 -2.23 1.74
C 0.05 -0.02 0.30
C -0.19 -1.53 0.50
H 0.93 -0.36 -1.67
H -1.28 0.30 1.92
N -0.14 2.80 -0.90
H -2.75 -0.02 -0.71
H -1.97 1.93 -1.29
C 2.48 -0.52 0.69
C 1.29 0.36 1.10
H 2.77 -0.29 -0.34
H -0.28 -1.67 1.59
H 0.35 3.24 -0.14
H -2.05 -2.65 0.33
H 0.83 -3.43 0.30

Vibrational wavenumbers, cm⁻¹: 108, 128, 176, 181, 204, 235, 269, 296, 330, 365, 376, 401, 458, 463, 483, 533, 559, 598, 621, 632, 669, 718, 779, 798, 828, 855, 892, 906, 943, 955, 973, 978, 988, 1008, 1037, 1043, 1048, 1081, 1092, 1115, 1129, 1143, 1149, 1178, 1194, 1220, 1231, 1238, 1250, 1274, 1283, 1290, 1302, 1311, 1333, 1335, 1341, 1348, 1368, 1379, 1389, 1397, 1402, 1412, 1420, 1434, 1482, 1485, 1494, 1497, 1505, 1508, 1515, 1517, 1521, 1527, 2973, 3016, 3020, 3033, 3037, 3039, 3042, 3051, 3058, 3068, 3070, 3074, 3084, 3089, 3095, 3096, 3115, 3118, 3508, 3573
Zero-point energy: 819.9 kJ/mol
Entropy at 298.15 K (vibrations below 60 cm^-1 counted as 60): 433.0 J/(mol K)
Rotational constants (GHz): 1.103, 0.645, 0.504

NC[C@H]1CCCC[C@H](S(N)(=O)=O)OC1, C8H18N2O3S:

32
NC[C@H]1CCCC[C@H](S(N)(=O)=O)OC1
C -1.39 -1.81 1.59
C 0.27 0.05 1.93
H 0.72 -1.57 -3.98
H 1.31 1.83 2.48
C 1.12 1.61 -0.99
O -1.20 1.00 -3.04
H -2.03 -0.48 -0.61
H 1.02 -0.68 1.62
O 0.01 -0.62 -0.80
H 0.23 2.25 -1.02
H -1.19 1.02 -0.35
C 1.73 1.60 0.41
H 1.83 2.06 -1.69
H -2.38 -2.03 1.18
H -0.67 -2.42 1.05
H -0.07 2.14 1.48
C 0.77 1.46 1.61
N -0.14 -1.10 -3.76
H 2.49 0.82 0.47
H -1.86 0.26 1.81
O 1.08 1.01 -4.06
C -1.08 -0.34 1.33
H 2.26 2.55 0.53
H -0.74 -1.64 -3.15
S 0.09 0.42 -3.21
H -1.81 -3.02 3.18
H 0.18 -0.04 3.01
C 0.81 0.24 -1.56
C -1.14 -0.05 -0.16
H 1.75 -0.31 -1.72
H -0.51 -2.09 3.42
N -1.44 -2.09 3.02

Vibrational wavenumbers, cm⁻¹: 54, 73, 82, 97, 130, 157, 193, 213, 224, 249, 255, 274, 313, 316, 328, 385, 423, 444, 446, 482, 514, 552, 578, 627, 651, 744, 773, 817, 848, 854, 883, 887, 904, 928, 957, 993, 1030, 1050, 1082, 1086, 1101, 1107, 1133, 1150, 1167, 1182, 1202, 1230, 1257, 1270, 1284, 1295, 1310, 1320, 1358, 1364, 1377, 1390, 1393, 1396, 1405, 1412, 1422, 1437, 1486, 1494, 1494, 1501, 1516, 1530, 1595, 1663, 2984, 3019, 3022, 3024, 3030, 3051, 3055, 3062, 3068, 3069, 3074, 3084, 3101, 3142, 3510, 3533, 3592, 3649
Zero-point energy: 731.0 kJ/mol
Entropy at 298.15 K (vibrations below 60 cm^-1 counted as 60): 503.8 J/(mol K)
Rotational constants (GHz): 1.083, 0.378, 0.310

C=C[C@H](O/C=C\[Si](C)(C)C)SC, C9H18OSSi:

30
C=C[C@H](O/C=C\[Si](C)(C)C)SC
C -0.58 -2.87 -1.48
H -1.57 -3.00 -1.03
C -0.89 1.27 -1.43
H -1.06 -3.59 2.04
H -1.83 -0.72 1.29
H -2.89 -1.99 2.13
C -0.21 2.35 1.34
C 1.19 3.49 -1.13
H 1.99 3.91 -0.52
H -1.69 2.00 -1.55
H 1.59 3.28 -2.12
C 1.71 -0.53 0.28
H 0.42 4.26 -1.24
H -1.32 0.37 -0.99
C -0.94 -2.59 1.65
H 2.51 -1.26 0.37
O 0.48 -0.97 0.68
H -1.04 3.05 1.27
H -0.42 -1.83 -1.73
H -0.56 1.45 1.84
C 1.86 0.71 -0.19
H -0.51 1.02 -2.42
H 1.19 -2.58 1.75
Si 0.48 1.95 -0.35
H -0.51 -3.48 -2.37
H 2.88 0.97 -0.46
C 0.40 -2.33 1.04
H 0.55 2.81 1.98
C -1.94 -1.72 1.69
S 0.71 -3.45 -0.36

Vibrational wavenumbers, cm⁻¹: 30, 43, 53, 70, 92, 106, 142, 149, 158, 168, 178, 179, 183, 214, 221, 226, 242, 274, 369, 408, 443, 561, 580, 599, 667, 677, 700, 702, 722, 727, 732, 774, 788, 794, 863, 864, 879, 947, 949, 974, 985, 986, 1008, 1021, 1092, 1155, 1242, 1267, 1281, 1285, 1292, 1319, 1349, 1356, 1402, 1447, 1456, 1462, 1463, 1467, 1470, 1472, 1480, 1494, 1653, 1688, 3021, 3025, 3026, 3026, 3051, 3106, 3108, 3110, 3111, 3115, 3116, 3146, 3149, 3153, 3160, 3172, 3182, 3256
Zero-point energy: 652.4 kJ/mol
Entropy at 298.15 K (vibrations below 60 cm^-1 counted as 60): 559.5 J/(mol K)
Rotational constants (GHz): 1.164, 0.391, 0.363

CCCO[C@H]1C[C@](OC(F)(F)F)(C(C)=O)C[C@H](OC)[C@@H]1O, C13H21F3O5:

42
CCCO[C@H]1C[C@](OC(F)(F)F)(C(C)=O)C[C@H](OC)[C@@H]1O
H 3.75 -0.31 -0.93
C -0.12 3.30 2.27
F -2.56 -1.04 -2.29
C -1.79 1.03 -0.74
H 0.97 0.97 -0.06
O 1.81 1.00 2.47
C 0.74 0.24 1.94
H 2.80 -1.44 -3.65
H -0.17 -1.83 0.37
F -3.98 -2.32 -1.29
H 1.68 -2.44 -1.63
C -3.10 1.75 -0.58
H 2.16 0.02 -1.63
C -1.56 -0.21 0.16
H 0.96 3.20 2.40
C 0.94 0.00 0.45
H -3.32 2.28 -1.50
F -1.89 -2.83 -1.30
C -0.20 -0.85 -0.11
H -1.74 -0.85 2.18
H 2.61 0.61 2.10
H -0.59 3.37 3.26
O -0.66 2.21 1.54
C -0.58 0.96 2.19
H 4.38 -1.75 -2.92
H -0.06 -0.98 -1.18
O -2.66 -1.14 -0.06
C 2.70 -2.07 -1.58
H -2.98 2.47 0.23
O -0.95 1.37 -1.53
H -2.66 0.61 1.82
H 0.69 -0.74 2.44
H -0.70 1.10 3.27
C -2.76 -1.81 -1.21
C 2.72 -0.68 -0.99
H -0.35 4.20 1.70
H -3.91 1.07 -0.33
C -1.71 0.11 1.65
H 3.24 -2.74 -0.91
O 2.19 -0.65 0.33
C 3.34 -2.09 -2.96
H 3.34 -3.09 -3.39

Vibrational wavenumbers, cm⁻¹: 29, 33, 46, 56, 65, 72, 92, 97, 112, 119, 130, 142, 174, 187, 204, 212, 230, 245, 249, 268, 284, 311, 327, 348, 388, 395, 414, 445, 463, 468, 510, 527, 529, 561, 586, 619, 638, 671, 697, 716, 750, 759, 834, 873, 892, 898, 910, 946, 949, 988, 1010, 1036, 1039, 1061, 1078, 1083, 1114, 1122, 1139, 1144, 1150, 1167, 1186, 1191, 1200, 1206, 1214, 1229, 1241, 1272, 1286, 1293, 1303, 1320, 1326, 1338, 1342, 1345, 1357, 1378, 1390, 1395, 1401, 1419, 1423, 1439, 1456, 1477, 1483, 1485, 1488, 1495, 1497, 1500, 1509, 1510, 1524, 1528, 1782, 2978, 3014, 3016, 3017, 3037, 3050, 3055, 3057, 3061, 3066, 3070, 3090, 3111, 3113, 3122, 3123, 3126, 3135, 3151, 3166, 3790
Zero-point energy: 904.3 kJ/mol
Entropy at 298.15 K (vibrations below 60 cm^-1 counted as 60): 656.3 J/(mol K)
Rotational constants (GHz): 0.322, 0.279, 0.181

CCCO[C@H]1C[C@](OC(F)(F)F)(C(C)=O)C[C@@H](OC)[C@H]1O, C13H21F3O5:

42
CCCO[C@H]1C[C@](OC(F)(F)F)(C(C)=O)C[C@@H](OC)[C@H]1O
O 2.17 2.30 -1.77
H -1.36 -2.73 4.54
O 0.48 -0.15 1.99
H -1.55 -0.80 0.26
H -0.02 1.69 -2.87
H 4.05 2.97 -1.98
H 2.41 0.75 0.52
H -0.35 -0.43 4.44
H 0.88 -1.06 0.18
H 3.70 2.35 -0.36
C -0.03 1.51 -1.80
H 0.24 -3.43 4.37
O 0.99 2.23 0.81
H -1.22 -1.68 -4.18
H -1.60 0.06 -4.07
H 0.84 2.02 1.73
C 1.38 1.22 -1.32
C -1.00 0.39 -1.45
H -1.07 -1.48 2.32
H -1.38 0.93 0.57
H 0.53 -2.20 2.13
H -0.16 -2.51 5.81
C -0.01 -1.35 2.56
H -0.38 2.42 -1.31
C 3.53 2.19 -1.43
C 0.47 -0.12 0.57
O -2.29 0.93 -1.85
C 0.19 -1.29 4.05
C 1.40 1.02 0.19
C -3.40 0.25 -1.57
H 1.24 -1.13 4.26
C -0.89 -0.72 -3.80
C -0.30 -2.56 4.73
H 1.76 0.29 -1.77
O -0.20 -1.84 -1.82
H 0.07 -0.49 -4.26
C -0.95 0.08 0.05
F -3.28 -1.07 -1.81
F -3.79 0.37 -0.30
C -0.68 -0.84 -2.32
H 3.93 1.21 -1.71
F -4.37 0.72 -2.33

Vibrational wavenumbers, cm⁻¹: 16, 36, 40, 49, 55, 60, 79, 93, 95, 108, 125, 137, 165, 186, 198, 222, 226, 240, 256, 262, 273, 283, 306, 349, 369, 381, 416, 435, 447, 490, 505, 510, 530, 560, 613, 634, 653, 675, 698, 735, 738, 767, 864, 890, 904, 913, 926, 940, 969, 989, 1010, 1021, 1030, 1048, 1071, 1094, 1122, 1136, 1144, 1150, 1166, 1175, 1184, 1191, 1194, 1200, 1214, 1236, 1245, 1269, 1277, 1294, 1305, 1311, 1325, 1330, 1336, 1340, 1353, 1383, 1393, 1404, 1410, 1420, 1422, 1445, 1452, 1476, 1480, 1482, 1490, 1500, 1502, 1503, 1510, 1516, 1522, 1530, 1774, 2952, 2993, 3000, 3021, 3034, 3040, 3050, 3051, 3052, 3071, 3073, 3076, 3090, 3116, 3125, 3130, 3132, 3134, 3142, 3173, 3801
Zero-point energy: 903.5 kJ/mol
Entropy at 298.15 K (vibrations below 60 cm^-1 counted as 60): 666.0 J/(mol K)
Rotational constants (GHz): 0.308, 0.242, 0.165